## Enthalpies of isomers of C7H12ClNOS, calculated (gas phase, 298.15 K, from a machine-learned potential, ±0.2 kcal/mol)

| isomer | enthalpy above the lowest of these (kcal/mol) |
| --- | --- |
| C[C@@H]1C[C@@H](/C(Cl)=N\O)CCS1 | 4.2 |
| C[C@@H]1C[C@H](/C(Cl)=N\O)CCS1 | 2.7 |
| C[C@@H]1C[C@@H](/C(Cl)=N/O)CCS1 | 1.2 |
| C[C@@H]1C[C@H](/C(Cl)=N/O)CCS1 | 0.0 |